**Calculated effects of one substituent (isolated molecules, 298.15 K, from a machine-learned potential, ±2 kJ/mol)**

Bond dissociation enthalpy

substituent: molecule; product; bond dissociation enthalpy (kJ/mol)
carbamoyl: CN(CC(N)=O)C(=O)CC(N)=O; C[N]CC(N)=O + NC(=O)C[C]=O; 385.4
tert-butyl: CN(CC(C)(C)C)C(=O)CC(N)=O; C[N]CC(C)(C)C + NC(=O)C[C]=O; 386.5
trifluoromethyl: CN(CC(F)(F)F)C(=O)CC(N)=O; C[N]CC(F)(F)F + NC(=O)C[C]=O; 387.7
carboxy: CN(CC(=O)O)C(=O)CC(N)=O; C[N]CC(=O)O + NC(=O)C[C]=O; 389.8
methyl: CCN(C)C(=O)CC(N)=O; CC[N]C + NC(=O)C[C]=O; 390.5
cyclopropyl: CN(CC1CC1)C(=O)CC(N)=O; C[N]CC1CC1 + NC(=O)C[C]=O; 392.0
formyl: CN(CC=O)C(=O)CC(N)=O; C[N]CC=O + NC(=O)C[C]=O; 392.4
ethynyl: C#CCN(C)C(=O)CC(N)=O; C#CC[N]C + NC(=O)C[C]=O; 392.5
dimethylamino: CN(C)CN(C)C(=O)CC(N)=O; C[N]CN(C)C + NC(=O)C[C]=O; 392.8
mercapto: CN(CS)C(=O)CC(N)=O; C[N]CS + NC(=O)C[C]=O; 393.2
chloro: CN(CCl)C(=O)CC(N)=O; C[N]CCl + NC(=O)C[C]=O; 394.1
methylsulfonyl: CN(CS(C)(=O)=O)C(=O)CC(N)=O; C[N]CS(C)(=O)=O + NC(=O)C[C]=O; 394.6
hydroxymethyl: CN(CCO)C(=O)CC(N)=O; C[N]CCO + NC(=O)C[C]=O; 394.6
phenyl: CN(Cc1ccccc1)C(=O)CC(N)=O; C[N]Cc1ccccc1 + NC(=O)C[C]=O; 394.8
methoxy: COCN(C)C(=O)CC(N)=O; C[N]COC + NC(=O)C[C]=O; 395.8
benzyl: CN(CCc1ccccc1)C(=O)CC(N)=O; C[N]CCc1ccccc1 + NC(=O)C[C]=O; 397.7
acetyl: CC(=O)CN(C)C(=O)CC(N)=O; C[N]CC(C)=O + NC(=O)C[C]=O; 398.4
acetamido: CC(=O)NCN(C)C(=O)CC(N)=O; C[N]CNC(C)=O + NC(=O)C[C]=O; 399.5
hydroxy: CN(CO)C(=O)CC(N)=O; C[N]CO + NC(=O)C[C]=O; 402.2
methoxycarbonyl: COC(=O)CN(C)C(=O)CC(N)=O; C[N]CC(=O)OC + NC(=O)C[C]=O; 404.6

Oxime formation with NO

substituent: molecule; product; reaction enthalpy (kJ/mol)
carbamoyl: CCc1cccc(C(=O)CC(N)=O)c1; CCc1cccc(C(CC(N)=O)=NO)c1 + O; -47.8
nitro: CCc1cccc(C(=O)C[N+](=O)[O-])c1; CCc1cccc(C(C[N+](=O)[O-])=NO)c1 + O; -47.3
bromo: CCc1cccc(C(=O)CBr)c1; CCc1cccc(C(CBr)=NO)c1 + O; -45.8
trifluoromethyl: CCc1cccc(C(=O)CC(F)(F)F)c1; CCc1cccc(C(CC(F)(F)F)=NO)c1 + O; -45.4
chloro: CCc1cccc(C(=O)CCl)c1; CCc1cccc(C(CCl)=NO)c1 + O; -45.1
fluoro: CCc1cccc(C(=O)CF)c1; CCc1cccc(C(CF)=NO)c1 + O; -43.6
cyano: CCc1cccc(C(=O)CC#N)c1; CCc1cccc(C(CC#N)=NO)c1 + O; -43.2
methoxy: CCc1cccc(C(=O)COC)c1; CCc1cccc(C(COC)=NO)c1 + O; -42.9
methoxycarbonyl: CCc1cccc(C(=O)CC(=O)OC)c1; CCc1cccc(C(CC(=O)OC)=NO)c1 + O; -42.7
dimethylamino: CCc1cccc(C(=O)CN(C)C)c1; CCc1cccc(C(CN(C)C)=NO)c1 + O; -42.6
phenyl: CCc1cccc(C(=O)Cc2ccccc2)c1; CCc1cccc(C(Cc2ccccc2)=NO)c1 + O; -42.4
carboxy: CCc1cccc(C(=O)CC(=O)O)c1; CCc1cccc(C(CC(=O)O)=NO)c1 + O; -41.8
isopropyl: CCc1cccc(C(=O)CC(C)C)c1; CCc1cccc(C(CC(C)C)=NO)c1 + O; -41.5
cyclopropyl: CCc1cccc(C(=O)CC2CC2)c1; CCc1cccc(C(CC2CC2)=NO)c1 + O; -41.4
H: CCc1cccc(C(C)=O)c1; CCc1cccc(C(C)=NO)c1 + O; -40.9
ethyl: CCCC(=O)c1cccc(CC)c1; CCCC(=NO)c1cccc(CC)c1 + O; -40.5
acetoxy: CCc1cccc(C(=O)COC(C)=O)c1; CCc1cccc(C(COC(C)=O)=NO)c1 + O; -40.3
aminomethyl: CCc1cccc(C(=O)CCN)c1; CCc1cccc(C(CCN)=NO)c1 + O; -36.7
amino: CCc1cccc(C(=O)CN)c1; CCc1cccc(C(CN)=NO)c1 + O; -29.4
hydroxymethyl: CCc1cccc(C(=O)CCO)c1; CCc1cccc(C(CCO)=NO)c1 + O; -29.1

Proton affinity

substituent: molecule; product; proton affinity (kJ/mol)
nitro: O=C(OCS)C(O)[N+](=O)[O-]; O=C(OCS)C([OH2+])[N+](=O)[O-]; 735.6
methylsulfonyl: CS(=O)(=O)C(O)C(=O)OCS; CS(=O)(=O)C([OH2+])C(=O)OCS; 775.3
methoxy: COC(O)C(=O)OCS; COC([OH2+])C(=O)OCS; 791.7
formyl: O=CC(O)C(=O)OCS; O=CC([OH2+])C(=O)OCS; 793.9
carboxy: O=C(O)C(O)C(=O)OCS; O=C(O)C([OH2+])C(=O)OCS; 797.0
vinyl: C=CC(O)C(=O)OCS; C=CC([OH2+])C(=O)OCS; 798.7
methylthio: CSC(O)C(=O)OCS; CSC([OH2+])C(=O)OCS; 802.6
methoxycarbonyl: COC(=O)C(O)C(=O)OCS; COC(=O)C([OH2+])C(=O)OCS; 815.7
cyclopropyl: O=C(OCS)C(O)C1CC1; O=C(OCS)C([OH2+])C1CC1; 815.7
acetyl: CC(=O)C(O)C(=O)OCS; CC(=O)C([OH2+])C(=O)OCS; 816.8
hydroxymethyl: O=C(OCS)C(O)CO; O=C(OCS)C([OH2+])CO; 819.2
phenyl: O=C(OCS)C(O)c1ccccc1; O=C(OCS)C([OH2+])c1ccccc1; 820.7
benzyl: O=C(OCS)C(O)Cc1ccccc1; O=C(OCS)C([OH2+])Cc1ccccc1; 838.4